Calculated enthalpies of homolysis (gas phase, 298.15 K, machine-learned potential, ±1.8 kJ/mol)

**O=NOCC1CO1**

{"bond": "C-H", "radicals_formed": "O=NOC[C]1CO1 + [H]", "enthalpy_of_homolysis_kj_per_mol": 435.9}
{"bond": "C-H", "radicals_formed": "O=NOCC1[CH]O1 + [H]", "enthalpy_of_homolysis_kj_per_mol": 434.1}
{"bond": "C-H", "radicals_formed": "O=NO[CH]C1CO1 + [H]", "enthalpy_of_homolysis_kj_per_mol": 396.3}
{"bond": "C-C", "radicals_formed": "[CH2]ON=O + [CH]1CO1", "enthalpy_of_homolysis_kj_per_mol": 388.8}
{"bond": "C-O", "radicals_formed": "[O]N=O + [CH2]C1CO1", "enthalpy_of_homolysis_kj_per_mol": 235.7}
{"bond": "N-O", "radicals_formed": "[N]=O + [O]CC1CO1", "enthalpy_of_homolysis_kj_per_mol": 173.9}

**O=NOCCCO**

{"bond": "O-H", "radicals_formed": "[O]CCCON=O + [H]", "enthalpy_of_homolysis_kj_per_mol": 440.8}
{"bond": "C-H", "radicals_formed": "O=NOC[CH]CO + [H]", "enthalpy_of_homolysis_kj_per_mol": 421.7}
{"bond": "C-H", "radicals_formed": "O=NO[CH]CCO + [H]", "enthalpy_of_homolysis_kj_per_mol": 405.5}
{"bond": "C-H", "radicals_formed": "O=NOCC[CH]O + [H]", "enthalpy_of_homolysis_kj_per_mol": 399.3}
{"bond": "C-O", "radicals_formed": "[CH2]CCON=O + [OH]", "enthalpy_of_homolysis_kj_per_mol": 397.0}
{"bond": "C-C", "radicals_formed": "[CH2]ON=O + [CH2]CO", "enthalpy_of_homolysis_kj_per_mol": 371.1}
{"bond": "C-C", "radicals_formed": "[CH2]CON=O + [CH2]O", "enthalpy_of_homolysis_kj_per_mol": 368.3}
{"bond": "C-O", "radicals_formed": "[O]N=O + [CH2]CCO", "enthalpy_of_homolysis_kj_per_mol": 255.1}
{"bond": "N-O", "radicals_formed": "[N]=O + [O]CCCO", "enthalpy_of_homolysis_kj_per_mol": 173.4}